Calculated positions (Å) and forces (eV/Å, ±0.009), a distorted molecule. Atoms in the order of the SMILES, hydrogens last

## BCB(O)O

Energy above the relaxed shape: 1.059 eV

atom x y z Fx Fy Fz
B1 0.339 -0.312 1.551 -1.081 1.055 1.022
C2 -0.350 0.667 0.555 3.125 2.478 1.834
B3 0.047 0.089 -0.769 -0.824 -1.753 -4.096
O4 -0.632 -1.081 -1.278 0.370 0.695 1.357
O5 0.905 0.702 -1.663 0.144 -2.374 -3.133
H6 1.313 -0.033 2.127 0.871 0.071 -0.224
H7 -0.237 -1.226 2.001 -0.247 -0.785 -0.291
H8 -1.390 0.639 0.583 -1.761 -0.014 0.231
H9 0.089 1.757 0.682 -0.995 -2.209 -0.351
H10 -1.255 -1.528 -0.656 0.991 0.850 -0.744
H11 0.994 0.178 -2.641 -0.592 1.986 4.397

Bond to hydrogen, length, relaxed length, force on H away from its neighbour:
B1–H6 1.165 1.190 0.634
B1–H7 1.170 1.196 0.623
C2–H8 1.041 1.094 1.766
C2–H9 1.182 1.087 -2.444
O4–H10 0.987 0.957 -1.479
O5–H11 1.113 0.960 -4.846